A relaxed molecule, calculated positions (Å). Atoms in the order of the SMILES, hydrogens last

**CC(C)C/C=C\Br**

18
CC(C)C/C=C\Br
C -1.08 0.28 -1.90
C 0.04 0.27 -0.86
C 0.05 1.57 -0.07
C -0.13 -0.94 0.06
C 1.02 -1.11 1.00
C 1.01 -1.01 2.33
Br -0.54 -0.63 3.34
H -1.09 -0.64 -2.49
H -0.96 1.12 -2.59
H -2.05 0.38 -1.41
H 1.00 0.17 -1.38
H 0.18 2.43 -0.73
H -0.90 1.69 0.46
H 0.85 1.58 0.67
H -0.22 -1.84 -0.55
H -1.06 -0.83 0.63
H 1.99 -1.33 0.56
H 1.88 -1.15 2.94

Double bond: C5=C6

Angles: C1–C2–C3 111°, C1–C2–C4 109°, C3–C2–C4 111°, C2–C4–C5 112°, C4–C5–C6 128°, C5–C6–Br7 124°

C5=C6 Z: C4 and Br7 on the same side